Reaction enthalpies from bond strengths, calculated (gas phase, 298.15 K, bond dissociation enthalpies in kJ/mol, ±2 kJ/mol)

CC(O)(O)F + CCl → C + OC(O)(F)CCl: ΔH -8.1 kJ/mol
  broken: H-C in CC(O)(O)F 439.7, C-Cl in CCl 349.7
  formed: H-C in C 438.0, C-Cl in OC(O)(F)CCl 359.5

CC(O)(O)[Si](C)(C)C + O → OO + CC(O)[Si](C)(C)C: ΔH 304.7 kJ/mol
  broken: O-C in CC(O)(O)[Si](C)(C)C 387.5, O-H in O 496.4
  formed: O-O in OO 209.5, C-H in CC(O)[Si](C)(C)C 369.7

CC(O)(O)c1ccco1 + Br → CBr + OC(O)c1ccco1: ΔH 45.5 kJ/mol
  broken: C-C in CC(O)(O)c1ccco1 326.9, Br-H in Br 364.7
  formed: C-Br in CBr 293.5, C-H in OC(O)c1ccco1 352.6

CC(O)(O)c1cccs1 + [H][H] → OC(O)c1cccs1 + C: ΔH -28.0 kJ/mol
  broken: C-C in CC(O)(O)c1cccs1 327.6, H-H in [H][H] 435.4
  formed: C-H in OC(O)c1cccs1 353.0, C-H in C 438.0